## Bond dissociation enthalpy by substituent, computed (gas phase, 298.15 K, machine-learned potential, ±0.5 kcal/mol)

substituent: molecule | product | bond dissociation enthalpy (kcal/mol)
aminomethyl: NCc1cccc2ccc(C3CC3)cc12 | NCc1cccc2c[c]c(C3CC3)cc12 + [H] | 111.9
methoxy: COc1cccc2ccc(C3CC3)cc12 | COc1cccc2c[c]c(C3CC3)cc12 + [H] | 112.0
hydroxymethyl: OCc1cccc2ccc(C3CC3)cc12 | OCc1cccc2c[c]c(C3CC3)cc12 + [H] | 112.0
amino: Nc1cccc2ccc(C3CC3)cc12 | Nc1cccc2c[c]c(C3CC3)cc12 + [H] | 112.1
carbamoyl: NC(=O)c1cccc2ccc(C3CC3)cc12 | NC(=O)c1cccc2c[c]c(C3CC3)cc12 + [H] | 112.1
methyl: Cc1cccc2ccc(C3CC3)cc12 | Cc1cccc2c[c]c(C3CC3)cc12 + [H] | 112.1
ethyl: CCc1cccc2ccc(C3CC3)cc12 | CCc1cccc2c[c]c(C3CC3)cc12 + [H] | 112.1
vinyl: C=Cc1cccc2ccc(C3CC3)cc12 | C=Cc1cccc2c[c]c(C3CC3)cc12 + [H] | 112.1
methoxycarbonyl: COC(=O)c1cccc2ccc(C3CC3)cc12 | COC(=O)c1cccc2c[c]c(C3CC3)cc12 + [H] | 112.1
ethynyl: C#Cc1cccc2ccc(C3CC3)cc12 | C#Cc1cccc2c[c]c(C3CC3)cc12 + [H] | 112.1
carboxy: O=C(O)c1cccc2ccc(C3CC3)cc12 | O=C(O)c1cccc2c[c]c(C3CC3)cc12 + [H] | 112.1
mercapto: Sc1cccc2ccc(C3CC3)cc12 | Sc1cccc2c[c]c(C3CC3)cc12 + [H] | 112.2
chloro: Clc1cccc2ccc(C3CC3)cc12 | Clc1cccc2c[c]c(C3CC3)cc12 + [H] | 112.2
tert-butyl: CC(C)(C)c1cccc2ccc(C3CC3)cc12 | CC(C)(C)c1cccc2c[c]c(C3CC3)cc12 + [H] | 112.2
bromo: Brc1cccc2ccc(C3CC3)cc12 | Brc1cccc2c[c]c(C3CC3)cc12 + [H] | 112.2
cyano: N#Cc1cccc2ccc(C3CC3)cc12 | N#Cc1cccc2c[c]c(C3CC3)cc12 + [H] | 112.3
acetamido: CC(=O)Nc1cccc2ccc(C3CC3)cc12 | CC(=O)Nc1cccc2c[c]c(C3CC3)cc12 + [H] | 112.3
nitro: O=[N+]([O-])c1cccc2ccc(C3CC3)cc12 | O=[N+]([O-])c1cccc2c[c]c(C3CC3)cc12 + [H] | 112.3
methylsulfonyl: CS(=O)(=O)c1cccc2ccc(C3CC3)cc12 | CS(=O)(=O)c1cccc2c[c]c(C3CC3)cc12 + [H] | 112.4
hydroxy: Oc1cccc2ccc(C3CC3)cc12 | Oc1cccc2c[c]c(C3CC3)cc12 + [H] | 112.7

methyl: CCC(=O)NCC(=O)O | CCC(=O)[N]CC(=O)O + [H] | 108.5
H: CC(=O)NCC(=O)O | CC(=O)[N]CC(=O)O + [H] | 108.9
mercapto: O=C(O)CNC(=O)CS | O=C(O)C[N]C(=O)CS + [H] | 109.4
formyl: O=CCC(=O)NCC(=O)O | O=CCC(=O)[N]CC(=O)O + [H] | 110.0
tert-butyl: CC(C)(C)CC(=O)NCC(=O)O | CC(C)(C)CC(=O)[N]CC(=O)O + [H] | 110.1
ethyl: CCCC(=O)NCC(=O)O | CCCC(=O)[N]CC(=O)O + [H] | 110.2
acetoxy: CC(=O)OCC(=O)NCC(=O)O | CC(=O)OCC(=O)[N]CC(=O)O + [H] | 110.4
cyclopropyl: O=C(O)CNC(=O)CC1CC1 | O=C(O)C[N]C(=O)CC1CC1 + [H] | 110.7
trifluoromethyl: O=C(O)CNC(=O)CC(F)(F)F | O=C(O)C[N]C(=O)CC(F)(F)F + [H] | 110.8
aminomethyl: NCCC(=O)NCC(=O)O | NCCC(=O)[N]CC(=O)O + [H] | 110.8
cyano: N#CCC(=O)NCC(=O)O | N#CCC(=O)[N]CC(=O)O + [H] | 110.9
carboxy: O=C(O)CNC(=O)CC(=O)O | O=C(O)C[N]C(=O)CC(=O)O + [H] | 111.0
nitro: O=C(O)CNC(=O)C[N+](=O)[O-] | O=C(O)C[N]C(=O)C[N+](=O)[O-] + [H] | 111.0
phenyl: O=C(O)CNC(=O)Cc1ccccc1 | O=C(O)C[N]C(=O)Cc1ccccc1 + [H] | 111.4
nitroamino: O=C(O)CNC(=O)CN[N+](=O)[O-] | O=C(O)C[N]C(=O)CN[N+](=O)[O-] + [H] | 111.7
nitrooxy: O=C(O)CNC(=O)CO[N+](=O)[O-] | O=C(O)C[N]C(=O)CO[N+](=O)[O-] + [H] | 111.8
bromo: O=C(O)CNC(=O)CBr | O=C(O)C[N]C(=O)CBr + [H] | 111.8
ethynyl: C#CCC(=O)NCC(=O)O | C#CCC(=O)[N]CC(=O)O + [H] | 112.5
methoxycarbonyl: COC(=O)CC(=O)NCC(=O)O | COC(=O)CC(=O)[N]CC(=O)O + [H] | 113.5
dimethoxyphosphoryl: COP(=O)(CC(=O)NCC(=O)O)OC | COP(=O)(CC(=O)[N]CC(=O)O)OC + [H] | 114.1

bromo: O=C(CBr)c1cccc(Br)c1 | O=[C]CBr + Brc1c[c]ccc1 | 96.6
cyano: N#Cc1cccc(C(=O)CBr)c1 | N#Cc1c[c]ccc1 + O=[C]CBr | 96.6
cyclopropyl: O=C(CBr)c1cccc(C2CC2)c1 | O=[C]CBr + [c]1cccc(C2CC2)c1 | 96.6
chloro: O=C(CBr)c1cccc(Cl)c1 | O=[C]CBr + Clc1c[c]ccc1 | 96.6
nitro: O=C(CBr)c1cccc([N+](=O)[O-])c1 | O=[C]CBr + O=[N+]([O-])c1c[c]ccc1 | 96.8
fluoro: O=C(CBr)c1cccc(F)c1 | O=[C]CBr + Fc1c[c]ccc1 | 96.8
formyl: O=Cc1cccc(C(=O)CBr)c1 | O=Cc1c[c]ccc1 + O=[C]CBr | 96.8
trifluoromethyl: O=C(CBr)c1cccc(C(F)(F)F)c1 | O=[C]CBr + FC(F)(F)c1c[c]ccc1 | 96.9
mercapto: O=C(CBr)c1cccc(S)c1 | O=[C]CBr + Sc1c[c]ccc1 | 97.0
H: O=C(CBr)c1ccccc1 | O=[C]CBr + [c]1ccccc1 | 97.1
carboxy: O=C(O)c1cccc(C(=O)CBr)c1 | O=C(O)c1c[c]ccc1 + O=[C]CBr | 97.2
acetyl: CC(=O)c1cccc(C(=O)CBr)c1 | CC(=O)c1c[c]ccc1 + O=[C]CBr | 97.2
vinyl: C=Cc1cccc(C(=O)CBr)c1 | C=Cc1c[c]ccc1 + O=[C]CBr | 97.3
methoxycarbonyl: COC(=O)c1cccc(C(=O)CBr)c1 | COC(=O)c1c[c]ccc1 + O=[C]CBr | 97.3
methylsulfonyl: CS(=O)(=O)c1cccc(C(=O)CBr)c1 | CS(=O)(=O)c1c[c]ccc1 + O=[C]CBr | 97.3
isopropyl: CC(C)c1cccc(C(=O)CBr)c1 | CC(C)c1c[c]ccc1 + O=[C]CBr | 97.5
carbamoyl: NC(=O)c1cccc(C(=O)CBr)c1 | NC(=O)c1c[c]ccc1 + O=[C]CBr | 97.5
methoxy: COc1cccc(C(=O)CBr)c1 | COc1c[c]ccc1 + O=[C]CBr | 97.7
acetamido: CC(=O)Nc1cccc(C(=O)CBr)c1 | CC(=O)Nc1c[c]ccc1 + O=[C]CBr | 97.7
aminomethyl: NCc1cccc(C(=O)CBr)c1 | NCc1c[c]ccc1 + O=[C]CBr | 97.7